# Calculated proton affinities of CC(=O)Nc1cscc1C(C)C (gas phase, 298.15 K, from a machine-learned potential, ±0.5 kcal/mol)

| ion formed | atom | proton affinity (kcal/mol) |
| --- | --- | --- |
| CC(=[OH+])Nc1cscc1C(C)C | O | 213.7 |